**Electron affinities of radicals, calculated (gas phase, 298.15 K, machine-learned potential, ±1.9 kJ/mol)**

| radical | anion | electron affinity (kJ/mol) |
| --- | --- | --- |
| [CH2]C(=O)C(=N)CSC | [CH2-]C(=O)C(=N)CSC | 231.1 |